# Calculated conformers (gas phase, atoms numbered as in the SMILES, hydrogens last, ±0.4 kJ/mol)

## CC(=O)/C=C\C=C\c1ccc(C)cc1

| conformer | shape | energy above the lowest (kJ/mol) |
| --- | --- | --- |
| 1 | C1-C2-C4-C5 180°; C4-C5-C6-C7 180°; C6-C7-C8-C9 -3° | 0.0 |
| 2 | C1-C2-C4-C5 2°; C4-C5-C6-C7 179°; C6-C7-C8-C9 180° | 9.6 |
| 3 | C1-C2-C4-C5 1°; C4-C5-C6-C7 -179°; C6-C7-C8-C9 -175° | 9.7 |
| 4 | C1-C2-C4-C5 -166°; C4-C5-C6-C7 -14°; C6-C7-C8-C9 174° | 24.7 |
| 5 | C1-C2-C4-C5 -37°; C4-C5-C6-C7 -40°; C6-C7-C8-C9 170° | 26.1 |

## O=CN[C@H]1C[C@H](C=O)CCN1

| conformer | shape | energy above the lowest (kJ/mol) |
| --- | --- | --- |
| 1 | O1-C2-N3-C4 3°; C2-N3-C4-C5 176°; C5-C6-C7-O8 3°; N3 on C4 axial; C7 on C6 equatorial | 0.0 |
| 2 | O1-C2-N3-C4 5°; C2-N3-C4-C5 79°; C5-C6-C7-O8 -134°; N3 on C4 equatorial; C7 on C6 axial | 4.3 |
| 3 | O1-C2-N3-C4 -4°; C2-N3-C4-C5 77°; C5-C6-C7-O8 -126°; N3 on C4 axial; C7 on C6 equatorial | 8.4 |
| 4 | O1-C2-N3-C4 7°; C2-N3-C4-C5 -69°; C5-C6-C7-O8 -129°; N3 on C4 equatorial; C7 on C6 axial | 11.2 |
| 5 | O1-C2-N3-C4 -1°; C2-N3-C4-C5 82°; C5-C6-C7-O8 125°; N3 on C4 axial; C7 on C6 equatorial | 12.0 |

## O=CN[C@H]1C[C@@H](C=O)CCN1

| conformer | shape | energy above the lowest (kJ/mol) |
| --- | --- | --- |
| 1 | O1-C2-N3-C4 -5°; C2-N3-C4-C5 169°; C5-C6-C7-O8 -1°; N3 on C4 equatorial; C7 on C6 equatorial | 0.0 |
| 2 | O1-C2-N3-C4 -10°; C2-N3-C4-C5 69°; C5-C6-C7-O8 123°; N3 on C4 equatorial; C7 on C6 equatorial | 9.7 |
| 3 | O1-C2-N3-C4 177°; C2-N3-C4-C5 127°; C5-C6-C7-O8 -119°; N3 on C4 equatorial; C7 on C6 equatorial | 11.6 |
| 4 | O1-C2-N3-C4 5°; C2-N3-C4-C5 -71°; C5-C6-C7-O8 -3°; N3 on C4 equatorial; C7 on C6 equatorial; hydrogen bond N11-H···O1 2.25 Å | 11.9 |
| 5 | O1-C2-N3-C4 -9°; C2-N3-C4-C5 72°; C5-C6-C7-O8 7°; N3 on C4 equatorial; C7 on C6 equatorial | 13.2 |